**Enthalpies of isomers (computed, gas phase, 298.15 K)**

C12H11F3O (±0.3 kcal/mol)

| isomer | relative enthalpy (kcal/mol) |
| --- | --- |
| FC(F)(F)/C=C\[C@@H]1C[C@H]1Oc1ccccc1 | 2.1 |
| FC(F)(F)/C=C\[C@@H]1C[C@@H]1Oc1ccccc1 | 1.6 |
| FC(F)(F)/C=C/[C@@H]1C[C@@H]1Oc1ccccc1 | 0.3 |
| FC(F)(F)/C=C/[C@@H]1C[C@H]1Oc1ccccc1 | 0.0 |

C7H9F3S (±0.2 kcal/mol)

| isomer | relative enthalpy (kcal/mol) |
| --- | --- |
| FC(F)(F)[C@@H]1C=CCC[C@@H]1S | 1.8 |
| FC(F)(F)[C@@H]1C=CCC[C@H]1S | 0.0 |

C13H15N3O3S2 (±0.3 kcal/mol)

| isomer | relative enthalpy (kcal/mol) |
| --- | --- |
| C[C@@H]1[C@@H]2C[C@H](OCc3oncc3SCc3cnsn3)O[C@H]12 | 2.5 |
| C[C@@H]1[C@@H]2C[C@@H](OCc3oncc3SCc3cnsn3)O[C@H]12 | 0.0 |
| C[C@@H]1[C@H]2C[C@@H](OCc3oncc3SCc3cnsn3)O[C@@H]12 | 0.0 |

C9H6F3N5OS2 (±0.9 kcal/mol)

| isomer | relative enthalpy (kcal/mol) |
| --- | --- |
| C#Cc1onnc1[C@@](CC)(Sc1nnns1)C(F)(F)F | 69.0 |
| CSc1cnc(/C=N/c2nnsc2OC(F)(F)F)nc1 | 0.0 |

C8H13NO2 (±0.5 kcal/mol)

| isomer | relative enthalpy (kcal/mol) |
| --- | --- |
| C=CCCC(=N)OC[C@@H]1CO1 | 33.3 |
| C=C(C)/C=N/OC(=O)CCC | 21.1 |
| C=C[C@@H](CN)O/C=C/C(C)=O | 17.1 |
| O=C(O)C[C@@H]1N[C@H]1C1CCC1 | 9.9 |
| CN(C)C1=C[C@@H](CC(=O)O)C1 | 6.0 |
| C=CCN[C@@H](CC=C)C(=O)O | 3.0 |
| CC(=O)N/C=C\[C@@H]1C[C@H]1CO | 1.6 |
| C=C[C@@H](CC(C)=O)OC(C)=N | 0.0 |

C8H17FN2O2 (±0.2 kcal/mol)

| isomer | relative enthalpy (kcal/mol) |
| --- | --- |
| NC[C@@H](CO)O[C@]1(CCF)CCN1 | 3.1 |
| NC[C@@H](CO)O[C@@]1(CCF)CCN1 | 0.0 |

C13H13FN2O3 (±0.3 kcal/mol)

| isomer | relative enthalpy (kcal/mol) |
| --- | --- |
| C=Cc1ccc2c(c1F)[C@@H](/C=N/O)C[C@@H]([N+](=O)[O-])C2 | 1.9 |
| C=Cc1ccc2c(c1F)[C@@H](/C=N\O)C[C@@H]([N+](=O)[O-])C2 | 1.4 |
| C=Cc1ccc2c(c1F)[C@@H](/C=N\O)C[C@H]([N+](=O)[O-])C2 | 0.8 |
| C=Cc1ccc2c(c1F)[C@@H](/C=N/O)C[C@H]([N+](=O)[O-])C2 | 0.0 |

C5H8N2O5 (±0.2 kcal/mol)

| isomer | relative enthalpy (kcal/mol) |
| --- | --- |
| O=[N+]([O-])[C@@H]1CCC[C@H]([N+](=O)[O-])O1 | 4.1 |
| O=[N+]([O-])[C@@H]1CCC[C@@H]([N+](=O)[O-])O1 | 0.0 |